Conformers of NC[C@@]1(CC(=O)C2CCCC2)CCC[C@@H]2CCCCC[C@@H]2CC1 (calculated, isolated molecules, atoms numbered as in the SMILES, hydrogens last, ±0.4 kJ/mol)

| conformer | shape | relative energy (kJ/mol) |
| --- | --- | --- |
| 1 | H24-N1-C2-C3 169°; N1-C2-C3-C4 -58°; C2-C3-C4-C5 -56°; C3-C4-C5-O6 -78°; C4-C5-C7-C8 75° | 0.00 |
| 2 | H24-N1-C2-C3 -67°; N1-C2-C3-C4 93°; C2-C3-C4-C5 -65°; C3-C4-C5-O6 20°; C4-C5-C7-C8 84°; hydrogen bond N1-H···O6 2.04 Å | 7.95 |
| 3 | H24-N1-C2-C3 74°; N1-C2-C3-C4 65°; C2-C3-C4-C5 -161°; C3-C4-C5-O6 87°; C4-C5-C7-C8 166° | 9.27 |
| 4 | H24-N1-C2-C3 -79°; N1-C2-C3-C4 59°; C2-C3-C4-C5 63°; C3-C4-C5-O6 85°; C4-C5-C7-C8 176° | 13.45 |
| 5 | H24-N1-C2-C3 52°; N1-C2-C3-C4 47°; C2-C3-C4-C5 58°; C3-C4-C5-O6 -8°; C4-C5-C7-C8 70° | 14.33 |